Car of single atoms of B and N, B13N13, calculated

Start (Å):
N -5.43 0.02 0.04
B -3.94 0.09 0.04
N -2.11 0.09 -0.05
B -0.66 0.03 -0.10
N 0.93 0.01 0.04
B 2.56 -0.02 -0.02
N 4.13 -0.01 -0.05
B 5.57 0.28 0.02
N 5.48 1.97 -0.03
B 4.14 2.10 -0.00
N 2.60 2.32 -0.08
B 2.00 3.76 -0.15
N 0.70 4.41 -0.06
B -0.99 4.46 0.05
N -2.34 3.99 0.12
B -3.05 2.62 -0.00
N -4.44 2.13 0.01
B -5.42 1.65 0.07
N -1.67 -1.52 -0.04
B -4.78 -1.68 -0.07
N -4.04 -2.98 -0.04
B -2.46 -2.96 0.02
N 4.78 -1.70 -0.11
B 1.79 -1.61 0.06
N 2.46 -2.92 0.04
B 4.05 -2.92 0.07

Relaxed: B13N13
Energy released: 39.9 eV, ±2%

---

Cube of single atoms of Ca and F, Ca7F12

Start (Å):
F (0.02, -0.01, 0.06); F (2.01, -0.01, 0.02); Ca (4.13, -0.00, -0.07); Ca (4.29, 1.89, 0.04); F (4.28, 3.83, -0.00); Ca (2.64, 4.24, -0.04); F (0.65, 4.31, 0.07); F (0.01, 2.84, -0.00); F (-0.05, -0.00, 3.14); F (2.84, -0.11, 4.35); F (4.37, 0.62, 4.32); F (4.28, 2.66, 4.27); F (3.75, 4.27, 4.22); Ca (1.69, 4.17, 4.29); F (-0.05, 3.99, 4.33); Ca (-0.02, 2.03, 4.26); Ca (4.21, 0.05, 2.11); Ca (4.27, 4.33, 2.20); F (-0.03, 4.19, 2.14)

Relaxed: Ca7F12
Energy released: 5463 kJ/mol, ±2%

Relaxed positions (Å):
F 1.82 2.15 1.47
F 2.89 -0.48 0.74
Ca 3.95 -1.89 -0.51
Ca 3.31 1.56 -0.20
F 3.53 3.86 0.33
Ca 1.23 3.98 0.28
F -0.60 3.49 1.28
F 1.73 2.60 -1.28
F 0.60 0.35 3.33
F 2.38 2.61 3.98
F 3.88 -0.96 4.14
F 4.37 1.60 1.84
F 3.94 4.95 4.21
Ca 1.87 4.67 4.65
F -0.08 3.85 4.64
Ca 0.12 2.38 3.01
Ca 2.77 0.22 2.95
Ca 3.82 3.59 2.48
F 1.79 4.75 2.41

---

Snake of single atoms of C and N, C6N6

Start (Å):
N (-0.08, -0.05, 0.04); C (0.67, 0.95, 0.15); N (1.80, 1.72, 0.00); C (2.63, 0.97, -0.00); N (3.23, -0.23, -0.03); C (4.09, -1.21, -0.15); N (5.13, -1.70, 0.02); C (5.95, -0.69, -0.05); N (6.72, 0.31, -0.06); C (7.42, 1.47, 0.05); N (8.64, 1.60, 0.07); C (9.33, 0.65, 0.05)

Relaxed: C6N6
Energy released: 172 kcal/mol, ±2%

Heated to 2200 K, 1.5 ps at each temperature: C3N4 and C3N2

---

Snake of single atoms of S, S12

Start (Å):
S -0.04 0.03 -0.10
S 1.03 1.50 0.04
S 2.40 2.38 -0.04
S 3.70 1.25 -0.04
S 4.63 -0.29 0.03
S 5.70 -1.69 0.14
S 7.26 -2.50 -0.07
S 8.52 -0.93 -0.01
S 9.42 0.47 -0.04
S 10.62 1.82 -0.01
S 12.20 2.21 0.04
S 13.24 0.95 -0.05

Relaxed: 3 S4
Energy released: 23.7 eV, ±2%

Relaxed positions (Å):
S 0.71 0.57 -0.06
S 0.51 2.45 0.10
S 2.54 3.20 0.06
S 3.59 1.62 -0.12
S 5.25 -1.44 0.11
S 5.32 -3.33 0.19
S 7.42 -3.79 0.04
S 8.25 -2.10 -0.12
S 9.78 1.01 -0.12
S 10.15 2.87 -0.05
S 12.30 2.98 -0.03
S 12.87 1.17 -0.09

Heated to 2200 K, 1.5 ps at each temperature: 2 S3 and 3 S2

---

Tree of single atoms of S and Zn, Zn8S4

Start (Å):
Zn -0.02 0.03 0.05
Zn -0.06 2.17 0.10
Zn 0.02 4.19 0.13
Zn 0.00 6.34 -0.02
Zn -0.09 8.45 -0.03
Zn 0.01 10.54 -0.03
S -4.47 4.48 0.03
S -2.17 3.66 0.07
S 2.17 3.78 0.14
S 4.50 4.47 0.05
Zn -3.02 8.30 -0.07
Zn 3.09 8.26 0.09

Relaxed: Zn7S4 and Zn
Energy released: 912 kJ/mol, ±2%

Heated to 2200 K, 1.5 ps at each temperature: Zn3S4 and 5 Zn

---

Tree of single atoms of S, S12

Start (Å):
S 0.00 0.08 0.02
S 0.06 1.95 0.02
S 0.09 3.84 0.05
S -0.11 6.04 -0.01
S -0.06 7.81 0.11
S 0.01 9.96 0.11
S -4.27 4.28 0.06
S -2.15 3.54 0.02
S 2.11 3.55 0.07
S 4.28 4.39 -0.08
S -2.84 7.76 0.02
S 2.70 7.70 -0.08

Relaxed: S6 and 2 S3
Energy released: 361 kcal/mol, ±2%

Heated to 2200 K, 1.5 ps at each temperature: 4 S3